Conformers, computed (isolated molecules, atoms numbered as in the SMILES, hydrogens last, from a machine-learned potential, ±0.4 kJ/mol)

C=C[C@@H](O/C=C/CC(=O)O)c1ccco1

conformer: shape | relative energy (kJ/mol)
- 1: C1-C2-C3-O4 127°; C2-C3-O4-C5 -163°; C3-O4-C5-C6 -4°; C5-C6-C7-C8 -124°; C6-C7-C8-O9 -10° | 0.0
- 2: C1-C2-C3-O4 126°; C2-C3-O4-C5 -167°; C3-O4-C5-C6 0°; C5-C6-C7-C8 126°; C6-C7-C8-O9 14° | 0.9
- 3: C1-C2-C3-O4 123°; C2-C3-O4-C5 -162°; C3-O4-C5-C6 6°; C5-C6-C7-C8 131°; C6-C7-C8-O9 18° | 0.9
- 4: C1-C2-C3-O4 0°; C2-C3-O4-C5 -169°; C3-O4-C5-C6 0°; C5-C6-C7-C8 113°; C6-C7-C8-O9 -116° | 1.3
- 5: C1-C2-C3-O4 -138°; C2-C3-O4-C5 -163°; C3-O4-C5-C6 5°; C5-C6-C7-C8 132°; C6-C7-C8-O9 19° | 2.2

C=C[C@@H](O/C=C\CC(=O)O)c1ccco1

- 1: C1-C2-C3-O4 128°; C2-C3-O4-C5 -169°; C3-O4-C5-C6 -158°; C5-C6-C7-C8 105°; C6-C7-C8-O9 -94° | 0.0
- 2: C1-C2-C3-O4 -6°; C2-C3-O4-C5 -169°; C3-O4-C5-C6 177°; C5-C6-C7-C8 -157°; C6-C7-C8-O9 -9° | 1.1
- 3: C1-C2-C3-O4 121°; C2-C3-O4-C5 -172°; C3-O4-C5-C6 -162°; C5-C6-C7-C8 153°; C6-C7-C8-O9 10° | 1.8
- 4: C1-C2-C3-O4 7°; C2-C3-O4-C5 72°; C3-O4-C5-C6 -173°; C5-C6-C7-C8 84°; C6-C7-C8-O9 -8° | 3.3
- 5: C1-C2-C3-O4 129°; C2-C3-O4-C5 -67°; C3-O4-C5-C6 156°; C5-C6-C7-C8 -71°; C6-C7-C8-O9 3° | 3.7

COc1ccc(CC(=O)/C=C/[S@@](C)=O)cc1

- 1: C1-O2-C3-C4 178°; C5-C6-C7-C8 -67°; C6-C7-C8-O9 112°; C7-C8-C10-C11 180°; C10-C11-S12-C13 -120° | 0.0
- 2: C1-O2-C3-C4 -2°; C5-C6-C7-C8 109°; C6-C7-C8-O9 114°; C7-C8-C10-C11 178°; C10-C11-S12-C13 -121° | 0.0
- 3: C1-O2-C3-C4 -179°; C5-C6-C7-C8 109°; C6-C7-C8-O9 113°; C7-C8-C10-C11 -180°; C10-C11-S12-C13 -120° | 0.7
- 4: C1-O2-C3-C4 0°; C5-C6-C7-C8 -49°; C6-C7-C8-O9 111°; C7-C8-C10-C11 1°; C10-C11-S12-C13 -117° | 2.7
- 5: C1-O2-C3-C4 -1°; C5-C6-C7-C8 78°; C6-C7-C8-O9 -5°; C7-C8-C10-C11 -179°; C10-C11-S12-C13 -120° | 5.6

COc1ccc(CC(=O)/C=C\[S@@](C)=O)cc1

- 1: C1-O2-C3-C4 180°; C5-C6-C7-C8 65°; C6-C7-C8-O9 -114°; C7-C8-C10-C11 165°; C10-C11-S12-C13 89° | 0.0
- 2: C1-O2-C3-C4 -1°; C5-C6-C7-C8 66°; C6-C7-C8-O9 -113°; C7-C8-C10-C11 165°; C10-C11-S12-C13 89° | 0.1
- 3: C1-O2-C3-C4 -180°; C5-C6-C7-C8 123°; C6-C7-C8-O9 121°; C7-C8-C10-C11 164°; C10-C11-S12-C13 90° | 0.4
- 4: C1-O2-C3-C4 0°; C5-C6-C7-C8 118°; C6-C7-C8-O9 122°; C7-C8-C10-C11 163°; C10-C11-S12-C13 90° | 0.8

C=CC[C@@H](F)CC=O

- 1: C1-C2-C3-C4 120°; C2-C3-C4-F5 62°; C3-C4-C6-C7 73°; C4-C6-C7-O8 2° | 0.0
- 2: C1-C2-C3-C4 118°; C2-C3-C4-F5 170°; C3-C4-C6-C7 168°; C4-C6-C7-O8 -17° | 1.4
- 3: C1-C2-C3-C4 120°; C2-C3-C4-F5 -179°; C3-C4-C6-C7 89°; C4-C6-C7-O8 11° | 2.1
- 4: C1-C2-C3-C4 -121°; C2-C3-C4-F5 -64°; C3-C4-C6-C7 167°; C4-C6-C7-O8 -15° | 2.5
- 5: C1-C2-C3-C4 105°; C2-C3-C4-F5 -70°; C3-C4-C6-C7 68°; C4-C6-C7-O8 2° | 3.6

C=COC(=O)CC=O

- 1: C1-C2-O3-C4 179°; C2-O3-C4-O5 -1°; O3-C4-C6-C7 -175°; C4-C6-C7-O8 139° | 0.0
- 2: C1-C2-O3-C4 -179°; C2-O3-C4-O5 3°; O3-C4-C6-C7 82°; C4-C6-C7-O8 0° | 1.6
- 3: C1-C2-O3-C4 -178°; C2-O3-C4-O5 1°; O3-C4-C6-C7 -40°; C4-C6-C7-O8 135° | 3.0
- 4: C1-C2-O3-C4 4°; C2-O3-C4-O5 2°; O3-C4-C6-C7 -136°; C4-C6-C7-O8 143° | 12.4
- 5: C1-C2-O3-C4 2°; C2-O3-C4-O5 0°; O3-C4-C6-C7 176°; C4-C6-C7-O8 -137° | 12.6